## Computed reaction energies (isolated molecules, 298.15 K, machine-learned potential, ±0.03 eV)

reaction: type; reaction enthalpy (eV); ΔG (eV)
- CS(=O)COC(=O)OCB(O)O + ClCl (chlorine) → CS(=O)C(Cl)OC(=O)OCB(O)O + Cl (hydrogen chloride): chlorination of a saturated carbon; -1.325; -1.245
- CS(=O)COC(=O)OCB(O)O + ClCl (chlorine) → CS(=O)COC(=O)OC(Cl)B(O)O + Cl (hydrogen chloride): chlorination of a saturated carbon; -1.317; -1.216
- CS(=O)COC(=O)OCB(O)O + O (water) → CS(=O)COC(=O)O + OCB(O)O: hydrolysis of the C(=O)-O bond; 0.119; 0.034
- CS(=O)COC(=O)OCB(O)O + O (water) → CS(=O)CO + O=C(O)OCB(O)O: hydrolysis of the C(=O)-O bond; -0.155; -0.214
- CS(=O)COC(=O)OCCO + O (water) → CS(=O)COC(=O)O + OCCO (ethylene glycol): hydrolysis of the C(=O)-O bond; 0.312; 0.171
- CS(=O)COC(=O)OCCO → C=COC(=O)OCS(C)=O + O (water): loss of water; 0.573; 0.027
- CS(=O)COC(=O)OCCO + ClCl (chlorine) → CS(=O)COC(=O)OCC(O)Cl + Cl (hydrogen chloride): chlorination of a saturated carbon; -1.223; -1.244
- CS(=O)COC(=O)OCCO + C (methane) → CCOC(=O)OCS(C)=O + CO (methanol): exchange of groups with methane; 0.375; 0.217